Calculated electron affinities of radicals (isolated molecules, 298.15 K, ±2 kJ/mol):

radical,anion,electron affinity (kJ/mol)
CCOC(N(C)C)P(c1nnsn1)C(F)[N]C(C)=O,CCOC(N(C)C)P(c1nnsn1)C(F)[N-]C(C)=O,347
[CH2]C(=O)NC(F)P(c1nnsn1)C(OCC)N(C)C,[CH2-]C(=O)NC(F)P(c1nnsn1)C(OCC)N(C)C,195
[N-]=[N+]=CCC([O])CO,[N-]=[N+]=CCC([O-])CO,277
[N-]=[N+]=CCC(O)C[O],[N-]=[N+]=CCC(O)C[O-],255